Bonds broken and formed, calculated (isolated molecules, 298.15 K, bond dissociation enthalpies in kJ/mol, ±2 kJ/mol):

C#CCC(C=O)C=CC=C + hydrogen chloride (Cl) -> C#CCC(Cl)C=O + 1,3-butadiene (C=CC=C); broken C-C in C#CCC(C=O)C=CC=C 388.1, Cl-H in hydrogen chloride (Cl) 431.1; formed C-Cl in C#CCC(Cl)C=O 307.8, C-H in 1,3-butadiene (C=CC=C) 467.6; ΔH 819.2 - 775.4 = 43.8 kJ/mol